One bond to hydrogen stretched or pressed: calculated positions (bohr) and forces (hartree/bohr, ±0.00018); atoms in the order of the SMILES, hydrogens last

| molecule | bond | relaxed length (bohr) | length (bohr) | force on H, away from its neighbour (hartree/bohr) | energy above the relaxed shape (hartree) |
| --- | --- | --- | --- | --- | --- |
| CC[C@@H](c1ccccc1)[Si](C)(C)C | C1–H14 | 2.058 | 1.812 | 0.1238 | 0.0134 |
| O[C@@H]1CCO1 | C2–H7 | 2.061 | 2.267 | -0.0495 | 0.0057 |
| Clc1ccc(C/N=C\c2ccncc2)cc1 | C6–H19 | 2.062 | 1.814 | 0.1229 | 0.0134 |
| C#CC/C=C\C(=O)OCO | C4–H14 | 2.045 | 1.882 | 0.0750 | 0.0056 |
| NC(=O)[C@@H](c1ccccc1)c1ccncc1 | C9–H23 | 2.044 | 1.800 | 0.1288 | 0.0138 |
| CC(=O)O/C=C(/C)c1ccncc1 | C1–H15 | 2.057 | 2.261 | -0.0517 | 0.0058 |

**CC[C@@H](c1ccccc1)[Si](C)(C)C**

C1: at (5.416, 1.760, 1.444); force (-0.1140, 0.0187, 0.0226)
C2: at (3.818, -0.509, 0.673); force (-0.0018, 0.0010, 0.0015)
C3: at (0.993, -0.133, 1.227); force (-0.0002, -0.0008, -0.0011)
C4: at (-0.154, 2.071, -0.165); force (0.0004, -0.0005, 0.0001)
C5: at (0.211, 2.412, -2.761); force (0.0001, -0.0001, 0.0005)
C6: at (-0.911, 4.418, -4.034); force (0.0001, 0.0001, -0.0002)
C7: at (-2.430, 6.129, -2.742); force (-0.0001, 0.0000, -0.0001)
C8: at (-2.815, 5.811, -0.163); force (-0.0003, 0.0003, 0.0002)
C9: at (-1.685, 3.805, 1.104); force (-0.0002, 0.0004, -0.0002)
Si10: at (-0.924, -3.108, 0.670); force (0.0002, 0.0006, 0.0001)
C11: at (-0.556, -4.222, -2.662); force (-0.0001, 0.0000, -0.0006)
C12: at (-4.322, -2.414, 1.319); force (0.0000, 0.0002, 0.0002)
C13: at (0.223, -5.630, 2.867); force (-0.0001, -0.0001, -0.0001)
H14: at (7.172, 1.479, 1.095); force (0.1198, -0.0198, -0.0240)
H15: at (5.216, 2.130, 3.462); force (-0.0020, 0.0004, 0.0003)
H16: at (4.824, 3.454, 0.434); force (-0.0020, 0.0001, 0.0006)
H17: at (4.097, -0.903, -1.333); force (0.0001, 0.0000, -0.0003)
H18: at (4.483, -2.186, 1.681); force (0.0000, 0.0002, -0.0002)
H19: at (0.802, 0.256, 3.255); force (0.0001, 0.0001, 0.0003)
H20: at (1.388, 1.103, -3.801); force (0.0001, 0.0000, -0.0001)
H21: at (-0.593, 4.643, -6.040); force (-0.0001, 0.0001, 0.0001)
H22: at (-3.298, 7.691, -3.730); force (0.0000, -0.0001, 0.0000)
H23: at (-3.986, 7.131, 0.868); force (0.0002, -0.0002, -0.0001)
H24: at (-1.989, 3.581, 3.115); force (0.0001, 0.0000, 0.0001)
H25: at (-1.325, -2.859, -4.006); force (0.0003, -0.0002, 0.0004)
H26: at (-1.567, -6.001, -2.927); force (0.0000, 0.0001, -0.0001)
H27: at (1.422, -4.554, -3.142); force (-0.0002, 0.0001, 0.0001)
H28: at (-5.465, -4.118, 1.125); force (-0.0002, -0.0002, 0.0000)
H29: at (-4.589, -1.688, 3.232); force (0.0001, -0.0002, -0.0003)
H30: at (-5.049, -1.002, 0.005); force (0.0001, 0.0000, 0.0002)
H31: at (2.172, -6.166, 2.467); force (-0.0001, 0.0001, 0.0001)
H32: at (0.122, -5.019, 4.834); force (0.0001, 0.0001, -0.0001)
H33: at (-0.940, -7.323, 2.679); force (0.0001, -0.0002, 0.0001)

**O[C@@H]1CCO1**

O1: at (2.997, 0.500, 1.750); force (-0.0023, 0.0022, -0.0008)
C2: at (0.789, 1.283, 0.551); force (-0.0065, 0.0428, 0.0067)
C3: at (-1.342, -0.607, 0.981); force (-0.0002, 0.0008, 0.0005)
C4: at (-1.059, -1.179, -1.845); force (-0.0006, 0.0006, 0.0002)
O5: at (0.793, 0.816, -2.113); force (0.0005, 0.0015, 0.0024)
H6: at (4.336, 1.631, 1.283); force (-0.0001, 0.0000, -0.0002)
H7: at (0.387, 3.476, 0.959); force (0.0088, -0.0479, -0.0088)
H8: at (-3.134, 0.231, 1.522); force (0.0001, -0.0001, -0.0002)
H9: at (-0.832, -2.119, 2.269); force (0.0000, 0.0002, 0.0001)
H10: at (-2.711, -0.818, -3.016); force (0.0002, -0.0001, 0.0002)
H11: at (-0.258, -3.018, -2.301); force (0.0002, -0.0001, 0.0000)

**Clc1ccc(C/N=C\c2ccncc2)cc1**

Cl1: at (1.866, 10.420, -0.594); force (0.0001, 0.0002, 0.0000)
C2: at (1.783, 7.276, 0.306); force (0.0003, -0.0010, 0.0000)
C3: at (-0.435, 6.269, 1.274); force (0.0000, 0.0004, 0.0000)
C4: at (-0.486, 3.737, 1.977); force (0.0007, 0.0003, -0.0002)
C5: at (1.649, 2.218, 1.732); force (-0.0010, 0.0010, -0.0017)
C6: at (1.563, -0.504, 2.578); force (-0.0455, 0.0069, -0.1074)
N7: at (3.156, -2.099, 0.996); force (-0.0004, -0.0012, -0.0021)
C8: at (2.159, -3.626, -0.572); force (0.0009, 0.0000, -0.0003)
C9: at (-0.553, -4.040, -1.163); force (0.0000, -0.0001, 0.0000)
C10: at (-1.482, -6.499, -1.319); force (0.0006, 0.0001, 0.0002)
C11: at (-4.013, -6.872, -1.898); force (-0.0004, -0.0001, -0.0002)
N12: at (-5.633, -4.995, -2.371); force (-0.0001, 0.0003, 0.0001)
C13: at (-4.717, -2.646, -2.267); force (0.0005, -0.0005, 0.0000)
C14: at (-2.222, -2.071, -1.674); force (-0.0006, 0.0005, 0.0000)
C15: at (3.857, 3.271, 0.751); force (-0.0008, 0.0000, 0.0003)
C16: at (3.933, 5.794, 0.034); force (-0.0001, 0.0012, -0.0001)
H17: at (-2.092, 7.446, 1.462); force (-0.0001, 0.0000, 0.0000)
H18: at (-2.217, 2.940, 2.720); force (-0.0002, -0.0002, 0.0001)
H19: at (2.247, -0.618, 4.254); force (0.0469, -0.0075, 0.1134)
H20: at (-0.402, -1.135, 2.662); force (-0.0007, 0.0003, -0.0018)
H21: at (3.464, -4.829, -1.615); force (-0.0002, 0.0000, 0.0001)
H22: at (-0.258, -8.100, -0.978); force (0.0000, 0.0000, 0.0000)
H23: at (-4.779, -8.765, -1.999); force (0.0000, -0.0001, 0.0000)
H24: at (-6.043, -1.147, -2.683); force (-0.0001, 0.0002, 0.0000)
H25: at (-1.597, -0.126, -1.649); force (0.0000, -0.0001, 0.0000)
H26: at (5.515, 2.101, 0.536); force (0.0005, -0.0003, -0.0001)
H27: at (5.639, 6.616, -0.730); force (-0.0002, -0.0002, 0.0001)

**C#CC/C=C\C(=O)OCO**

C1: at (7.921, -3.403, 0.106); force (-0.0003, 0.0001, -0.0001)
C2: at (5.786, -2.640, 0.312); force (0.0003, 0.0001, -0.0002)
C3: at (3.206, -1.676, 0.521); force (-0.0011, -0.0003, 0.0008)
C4: at (2.646, 0.306, -1.445); force (-0.0539, -0.0162, 0.0452)
C5: at (0.457, 1.534, -1.747); force (-0.0011, -0.0005, 0.0009)
C6: at (-1.774, 1.095, -0.151); force (-0.0002, 0.0005, -0.0002)
O7: at (-1.901, -0.391, 1.592); force (0.0001, -0.0001, 0.0000)
O8: at (-3.721, 2.558, -0.860); force (-0.0004, -0.0001, 0.0003)
C9: at (-5.943, 2.249, 0.681); force (0.0007, 0.0002, 0.0001)
O10: at (-7.042, -0.094, 0.379); force (0.0000, -0.0004, 0.0002)
H11: at (9.798, -4.091, -0.064); force (0.0000, 0.0000, 0.0001)
H12: at (2.894, -0.900, 2.404); force (0.0000, -0.0002, 0.0000)
H13: at (1.859, -3.226, 0.354); force (0.0000, 0.0000, 0.0001)
H14: at (4.055, 0.728, -2.619); force (0.0562, 0.0168, -0.0467)
H15: at (0.253, 2.928, -3.223); force (0.0001, -0.0001, 0.0001)
H16: at (-7.248, 3.664, -0.012); force (-0.0002, 0.0002, 0.0000)
H17: at (-5.397, 2.612, 2.634); force (-0.0002, -0.0001, -0.0004)
H18: at (-5.967, -1.285, 1.236); force (-0.0001, 0.0002, -0.0001)

**NC(=O)[C@@H](c1ccccc1)c1ccncc1**

N1: at (2.141, 1.929, 4.162); force (-0.0001, 0.0004, 0.0007)
C2: at (3.513, 1.204, 2.122); force (0.0006, -0.0001, -0.0003)
O3: at (5.716, 1.783, 1.837); force (-0.0001, 0.0000, -0.0001)
C4: at (2.100, -0.298, 0.088); force (0.0004, 0.0004, -0.0005)
C5: at (-0.171, -1.730, 1.075); force (0.0000, -0.0001, 0.0005)
C6: at (-2.582, -0.658, 1.108); force (0.0004, -0.0004, -0.0001)
C7: at (-4.612, -1.973, 2.139); force (-0.0010, 0.0006, 0.0001)
C8: at (-4.262, -4.377, 3.137); force (0.0005, 0.0018, -0.0011)
C9: at (-1.871, -5.464, 3.098); force (-0.0171, 0.1141, -0.0461)
C10: at (0.159, -4.146, 2.078); force (-0.0012, 0.0023, -0.0011)
C11: at (1.446, 1.393, -2.129); force (0.0001, 0.0001, 0.0005)
C12: at (1.350, 4.011, -1.967); force (-0.0002, -0.0003, -0.0002)
C13: at (0.665, 5.397, -4.095); force (0.0001, 0.0000, 0.0001)
N14: at (0.093, 4.371, -6.323); force (-0.0002, -0.0004, 0.0000)
C15: at (0.200, 1.850, -6.463); force (-0.0001, 0.0000, -0.0006)
C16: at (0.850, 0.303, -4.449); force (0.0000, 0.0001, -0.0004)
H17: at (3.066, 2.813, 5.564); force (-0.0001, -0.0002, -0.0002)
H18: at (0.434, 1.182, 4.505); force (-0.0004, -0.0002, -0.0001)
H19: at (3.490, -1.668, -0.577); force (0.0000, 0.0000, 0.0001)
H20: at (-2.873, 1.201, 0.308); force (-0.0001, 0.0001, -0.0001)
H21: at (-6.469, -1.121, 2.148); force (0.0002, 0.0000, -0.0001)
H22: at (-5.843, -5.402, 3.925); force (0.0000, -0.0001, 0.0001)
H23: at (-1.619, -7.116, 3.766); force (0.0180, -0.1182, 0.0479)
H24: at (2.020, -4.996, 2.052); force (-0.0001, -0.0002, 0.0002)
H25: at (1.810, 4.985, -0.232); force (0.0002, 0.0001, 0.0002)
H26: at (0.579, 7.437, -3.997); force (0.0001, 0.0003, 0.0000)
H27: at (-0.253, 1.035, -8.284); force (0.0000, 0.0000, 0.0005)
H28: at (0.889, -1.727, -4.689); force (0.0000, 0.0001, 0.0001)

**CC(=O)O/C=C(/C)c1ccncc1**

C1: at (4.679, 5.545, -0.859); force (0.0326, -0.0267, 0.0191)
C2: at (2.268, 5.273, 0.589); force (0.0011, -0.0018, 0.0010)
O3: at (1.237, 6.885, 1.800); force (0.0001, 0.0004, -0.0003)
O4: at (1.369, 2.864, 0.354); force (-0.0001, 0.0002, -0.0001)
C5: at (-0.871, 2.320, 1.562); force (-0.0003, -0.0005, -0.0001)
C6: at (-2.005, 0.070, 1.344); force (0.0001, 0.0004, -0.0002)
C7: at (-4.513, -0.267, 2.640); force (0.0004, -0.0001, 0.0003)
C8: at (-0.998, -2.074, -0.130); force (-0.0002, 0.0002, -0.0001)
C9: at (1.583, -2.502, -0.491); force (0.0000, 0.0000, 0.0002)
C10: at (2.362, -4.594, -1.867); force (0.0009, -0.0003, -0.0001)
N11: at (0.796, -6.273, -2.914); force (-0.0005, 0.0000, -0.0001)
C12: at (-1.668, -5.867, -2.557); force (0.0001, -0.0009, -0.0005)
C13: at (-2.640, -3.848, -1.193); force (-0.0001, 0.0005, 0.0004)
H14: at (5.278, 7.503, -0.820); force (0.0014, -0.0007, 0.0009)
H15: at (6.266, 4.236, 0.079); force (-0.0364, 0.0299, -0.0213)
H16: at (4.407, 4.909, -2.794); force (0.0013, -0.0011, 0.0007)
H17: at (-1.651, 3.863, 2.643); force (0.0000, 0.0000, 0.0000)
H18: at (-4.935, 1.352, 3.832); force (0.0000, 0.0000, 0.0001)
H19: at (-4.514, -1.962, 3.811); force (-0.0001, 0.0001, -0.0001)
H20: at (-6.042, -0.455, 1.273); force (-0.0002, -0.0001, -0.0001)
H21: at (2.974, -1.245, 0.305); force (-0.0001, 0.0000, 0.0000)
H22: at (4.360, -4.947, -2.137); force (-0.0004, 0.0002, 0.0000)
H23: at (-2.935, -7.235, -3.401); force (0.0002, 0.0004, 0.0002)
H24: at (-4.662, -3.672, -0.983); force (0.0001, 0.0000, -0.0001)